Reaction energies (calculated, gas phase, 298.15 K, from a machine-learned potential, ±0.7 kcal/mol)

reaction: ΔH (kcal/mol)
CN(C)CN(C)C(=O)CCO -> CN(C)CN(C)C(=O)CC=O + hydrogen, [H][H]: 21.1
CN(C)C(Cl)N(C)C(=O)CC=O + hydrogen chloride, Cl -> CN(C)CN(C)C(=O)CC=O + chlorine, ClCl: 31.6
CC(=O)N(C)CN(C)C + ethylamine, CCN -> CN(C)CN(C)C(=O)CCN + methane, C: -4.7
CN(C)CN(CCl)C(=O)CCN + hydrogen chloride, Cl -> CN(C)CN(C)C(=O)CCN + chlorine, ClCl: 29.9